**Reaction enthalpies from bond strengths, calculated (gas phase, 298.15 K, bond dissociation enthalpies in kJ/mol, ±1.8 kJ/mol)**

CC(Br)CCF + methane (C) -> bromomethane (CBr) + CCCCF; broken Br-C in CC(Br)CCF 299.9, C-H in methane (C) 438.0; formed Br-C in bromomethane (CBr) 293.5, C-H in CCCCF 413.9; ΔH 737.9 - 707.4 = 30.5 kJ/mol